Computed bonds broken and formed (gas phase, 298.15 K, bond dissociation enthalpies in kJ/mol, machine-learned potential, ±3 kJ/mol)

Cc1ccc(C(C)C=O)cc1 + OO → Cc1ccc(C(C=O)CO)cc1 + O: ΔH -263 kJ/mol
  broken: C-H in Cc1ccc(C(C)C=O)cc1 427, O-O in OO 210
  formed: C-O in Cc1ccc(C(C=O)CO)cc1 404, H-O in O 496

Cc1ccc(C(C=O)CC2CCC2)cc1 + BrBr → BrC1CCC1 + Cc1ccc(C(C=O)CBr)cc1: ΔH -28 kJ/mol
  broken: C-C in Cc1ccc(C(C=O)CC2CCC2)cc1 383, Br-Br in BrBr 192
  formed: C-Br in BrC1CCC1 306, C-Br in Cc1ccc(C(C=O)CBr)cc1 297